Bonds broken and formed, computed (isolated molecules, 298.15 K, bond dissociation enthalpies in kJ/mol, ±2 kJ/mol)

C#CC(N)C(=O)NCS(C)(=O)=O + [H][H] → C#CC(N)C(N)=O + CS(C)(=O)=O: ΔH -55 kJ/mol
  broken: N-C in C#CC(N)C(=O)NCS(C)(=O)=O 424, H-H in [H][H] 435
  formed: N-H in C#CC(N)C(N)=O 476, C-H in CS(C)(=O)=O 438

CSSCCO + Cl → CSSCCCl + O: ΔH -20 kJ/mol
  broken: C-O in CSSCCO 395, Cl-H in Cl 431
  formed: C-Cl in CSSCCCl 350, O-H in O 496